# Computed tautomers (gas phase, 298.15 K, ±1.2 to 3 kJ/mol)

| tautomer A | tautomer B | ΔH (A to B) (kJ/mol) | ΔG (A to B) (kJ/mol) |
| --- | --- | --- | --- |
| CC(O)=CC(O)=CC=C(O)C(N)=O | CC(=O)CC(=O)C=CC(O)C(N)=O | -21.7 | -21.3 |
| C=C(O)CC(O)=CC=C(O)C(N)=O | CC(=O)CC(=O)C=CC(O)C(N)=O | -48.0 | -46.0 |
| CC(=O)CC(=O)C=CC(=O)C(N)O | CC(=O)CC(=O)C=CC(O)C(N)=O | -73.2 | -67.9 |
| CC(=O)CC(=O)CCC(=O)C(=N)O | CC(=O)CC(=O)C=CC(O)C(N)=O | -4.6 | -1.6 |
| [O-][N+](O)=CC(O)CBr | O=[N+]([O-])CC(O)CBr | -50.4 | -47.8 |
| CC(O)=NC=N | CC(=O)N=CN | -58.0 | -55.3 |
| C=C(O)NC=N | CC(=O)N=CN | -78.0 | -80.2 |
| C=C(O)N=CN | CC(=O)N=CN | -80.0 | -80.6 |
| CS(=O)(=O)CN=C(O)c1cccc(S(C)(=O)=O)c1 | CS(=O)(=O)CNC(=O)c1cccc(S(C)(=O)=O)c1 | -41.2 | -44.1 |
| C=C(O)c1nc(C=O)cc(S(C)(=O)=O)n1 | CC(=O)c1nc(C=O)cc(S(C)(=O)=O)n1 | -18.6 | -21.9 |
| C=CC(OC(=C)O)C(C)C | C=CC(OC(C)=O)C(C)C | -109.4 | -113.0 |
| OB(O)CSC(O)=CC(F)F | O=C(CC(F)F)SCB(O)O | -87.2 | -86.5 |
| CC(=O)C=CCC(=O)CO | CC(=O)CC=CC(=O)CO | -1.6 | -1.5 |
| C=C(O)C=CC=C(O)CO | CC(=O)CC=CC(=O)CO | -68.3 | -71.5 |
| CC(=O)C=CCC(O)=CO | CC(=O)CC=CC(=O)CO | -40.1 | -39.7 |
| CC(O)=CC=CC(O)=CO | CC(=O)CC=CC(=O)CO | -52.9 | -59.2 |